Computed bond lengths and angles of C[C@@H](N)C(=O)NCC(F)(F)F (isolated molecules, atoms numbered as in the SMILES, hydrogens last)

{"bond": "C1-C2", "length_angstrom": 1.522}
{"bond": "C2-N3", "length_angstrom": 1.462}
{"bond": "C2-C4", "length_angstrom": 1.525}
{"bond": "C4=O5", "length_angstrom": 1.217}
{"bond": "C4-N6", "length_angstrom": 1.357}
{"bond": "N6-C7", "length_angstrom": 1.432}
{"bond": "C7-C8", "length_angstrom": 1.511}
{"bond": "C8-F9", "length_angstrom": 1.336}
{"bond": "C8-F10", "length_angstrom": 1.342}
{"bond": "C8-F11", "length_angstrom": 1.332}

{"angle": "C1-C2-N3", "value_degrees": 109.8}
{"angle": "C1-C2-C4", "value_degrees": 108.4}
{"angle": "N3-C2-C4", "value_degrees": 111.3}
{"angle": "C2-C4-O5", "value_degrees": 121.4}
{"angle": "C2-C4-N6", "value_degrees": 114.6}
{"angle": "O5-C4-N6", "value_degrees": 124.0}
{"angle": "C4-N6-C7", "value_degrees": 121.6}
{"angle": "N6-C7-C8", "value_degrees": 111.4}
{"angle": "C7-C8-F9", "value_degrees": 110.6}
{"angle": "C7-C8-F10", "value_degrees": 111.2}
{"angle": "C7-C8-F11", "value_degrees": 112.3}
{"angle": "F9-C8-F10", "value_degrees": 107.4}
{"angle": "F9-C8-F11", "value_degrees": 108.0}
{"angle": "F10-C8-F11", "value_degrees": 107.2}